# Bond strengths (calculated, gas phase, 298.15 K, from a machine-learned potential, ±0.4 kcal/mol)

## CC(C)(F)CC(F)(F)F

bond	radicals formed	bond dissociation enthalpy (kcal/mol)
C-C	methyl radical, [CH3] + C[C](F)CC(F)(F)F	90.1
C-C	C[C](C)F + [CH2]C(F)(F)F	90.6
C-C	[CH2]C(C)(C)F + F[C](F)F	99.9
C-H	CC(C)(F)[CH]C(F)(F)F + hydrogen atom, [H]	102.7
C-H	[CH2]C(C)(F)CC(F)(F)F + hydrogen atom, [H]	103.7
C-F	C[C](C)CC(F)(F)F + fluorine atom, [F]	113.3
C-F	CC(C)(F)C[C](F)F + fluorine atom, [F]	126.3

## CC(C)(F)CC(N)=O

bond	radicals formed	bond dissociation enthalpy (kcal/mol)
C-C	C[C](C)F + [CH2]C(N)=O	87.7
C-C	[CH2]C(C)(C)F + N[C]=O	89.4
C-C	methyl radical, [CH3] + C[C](F)CC(N)=O	91.4
C-H	CC(C)(F)[CH]C(N)=O + hydrogen atom, [H]	97.1
C-N	CC(C)(F)C[C]=O + amino radical, [NH2]	100.1
C-H	[CH2]C(C)(F)CC(N)=O + hydrogen atom, [H]	103.7
N-H	CC(C)(F)CC([NH])=O + hydrogen atom, [H]	113.7
C-F	C[C](C)CC(N)=O + fluorine atom, [F]	117.2

## CC(C)(F)CC1CC1

bond	radicals formed	bond dissociation enthalpy (kcal/mol)
C-C	C[C](C)F + [CH2]C1CC1	87.1
C-C	methyl radical, [CH3] + C[C](F)CC1CC1	91.0
C-H	CC(C)(F)[CH]C1CC1 + hydrogen atom, [H]	97.9
C-C	[CH2]C(C)(C)F + [CH]1CC1	99.7
C-H	[CH2]C(C)(F)CC1CC1 + hydrogen atom, [H]	103.4
C-H	CC(C)(F)C[C]1CC1 + hydrogen atom, [H]	105.9
C-H	CC(C)(F)CC1[CH]C1 + hydrogen atom, [H]	108.7
C-F	C[C](C)CC1CC1 + fluorine atom, [F]	116.8

## CC(C)(F)CCN

bond	radicals formed	bond dissociation enthalpy (kcal/mol)
C-C	[CH2]C(C)(C)F + [CH2]N	82.9
C-N	[CH2]CC(C)(C)F + amino radical, [NH2]	85.0
C-C	C[C](C)F + [CH2]CN	89.6
C-H	CC(C)(F)C[CH]N + hydrogen atom, [H]	89.9
C-C	methyl radical, [CH3] + C[C](F)CCN	90.2
N-H	CC(C)(F)CC[NH] + hydrogen atom, [H]	99.3
C-H	CC(C)(F)[CH]CN + hydrogen atom, [H]	100.2
C-H	[CH2]C(C)(F)CCN + hydrogen atom, [H]	103.1
C-F	C[C](C)CCN + fluorine atom, [F]	116.1

## CC(C)(F)CCO

bond	radicals formed	bond dissociation enthalpy (kcal/mol)
C-C	[CH2]C(C)(C)F + [CH2]O	88.1
C-C	C[C](C)F + [CH2]CO	90.4
C-C	methyl radical, [CH3] + C[C](F)CCO	90.8
C-H	CC(C)(F)C[CH]O + hydrogen atom, [H]	93.0
C-O	[CH2]CC(C)(C)F + hydroxyl radical, [OH]	94.4
C-H	CC(C)(F)[CH]CO + hydrogen atom, [H]	100.5
C-H	[CH2]C(C)(F)CCO + hydrogen atom, [H]	103.2
O-H	CC(C)(F)CC[O] + hydrogen atom, [H]	105.4
C-F	C[C](C)CCO + fluorine atom, [F]	117.0

## CC(C)(F)CCl

bond	radicals formed	bond dissociation enthalpy (kcal/mol)
C-Cl	[CH2]C(C)(C)F + chlorine atom, [Cl]	85.4
C-C	C[C](C)F + [CH2]Cl	88.3
C-C	methyl radical, [CH3] + C[C](F)CCl	89.6
C-H	CC(C)(F)[CH]Cl + hydrogen atom, [H]	98.8
C-H	[CH2]C(C)(F)CCl + hydrogen atom, [H]	103.8
C-F	C[C](C)CCl + fluorine atom, [F]	113.0